Reaction enthalpies from bond strengths (calculated, isolated molecules, 298.15 K, bond dissociation enthalpies in kJ/mol, ±2 kJ/mol)

O=[N+]([O-])CC=CS + OO (hydrogen peroxide) → O=[N+]([O-])C(O)C=CS + O (water)
Broken: C-H in O=[N+]([O-])CC=CS 340.0, O-O in OO (hydrogen peroxide) 209.5
Formed: C-O in O=[N+]([O-])C(O)C=CS 332.9, H-O in O (water) 496.4
ΔH = 549.5 - 829.3 = -279.8 kJ/mol

CC(=O)OC1CCN(OC(C)=O)C1 + O (water) → CC(=O)ON1CCC(O)C1 + CC(=O)O (acetic acid)
Broken: C-O in CC(=O)OC1CCN(OC(C)=O)C1 368.5, O-H in O (water) 496.4
Formed: C-O in CC(=O)ON1CCC(O)C1 394.4, O-H in CC(=O)O (acetic acid) 457.3
ΔH = 864.9 - 851.7 = 13.2 kJ/mol

Fc1cc(-c2ccccc2)n[nH]1 + [H][H] (hydrogen) → Fc1ccn[nH]1 + c1ccccc1 (benzene)
Broken: C-C in Fc1cc(-c2ccccc2)n[nH]1 517.6, H-H in [H][H] (hydrogen) 435.4
Formed: C-H in Fc1ccn[nH]1 489.2, C-H in c1ccccc1 (benzene) 471.0
ΔH = 953.0 - 960.2 = -7.2 kJ/mol

CSC=Cc1cccc([N+](=O)[O-])c1 + ClCl (chlorine) → Cl (hydrogen chloride) + CSC=Cc1cc(Cl)cc([N+](=O)[O-])c1
Broken: H-C in CSC=Cc1cccc([N+](=O)[O-])c1 474.5, Cl-Cl in ClCl (chlorine) 242.0
Formed: H-Cl in Cl (hydrogen chloride) 431.1, C-Cl in CSC=Cc1cc(Cl)cc([N+](=O)[O-])c1 402.8
ΔH = 716.5 - 833.9 = -117.4 kJ/mol

COC(=O)CC=CCC=O + Cl (hydrogen chloride) → O=CCl + CC=CCC(=O)OC
Broken: C-C in COC(=O)CC=CCC=O 287.9, Cl-H in Cl (hydrogen chloride) 431.1
Formed: C-Cl in O=CCl 347.1, C-H in CC=CCC(=O)OC 366.0
ΔH = 719.0 - 713.1 = 5.9 kJ/mol

O=C(CC(F)(F)F)OCCc1ccccc1 + S (hydrogen sulfide) → O=C(CC(F)(F)F)OCS + Cc1ccccc1 (toluene)
Broken: C-C in O=C(CC(F)(F)F)OCCc1ccccc1 328.0, S-H in S (hydrogen sulfide) 380.5
Formed: C-S in O=C(CC(F)(F)F)OCS 313.1, C-H in Cc1ccccc1 (toluene) 374.7
ΔH = 708.5 - 687.8 = 20.7 kJ/mol